Computed geometry (isolated molecules, Å, at the energy minimum):

20
C5H11NO3
H -0.3618 -1.9054 -0.3609
H 1.4525 1.6351 -0.5892
O -1.0510 -1.6804 -1.0028
H 0.1478 -0.5597 2.8280
H 0.3170 -0.8925 -2.3280
N -0.2842 0.5814 -1.0233
H 0.4405 -2.4812 1.7606
H 1.6144 -0.1229 -0.6539
H -1.3729 -0.3757 -2.4887
C -0.5838 -0.6099 -1.7782
C -1.1699 1.6056 -0.9556
C 0.9812 0.6932 -0.3095
H 0.3484 1.5513 1.5518
O -0.9864 2.6326 -0.3313
H 1.8665 0.6555 1.6242
C 0.8565 0.6501 1.2112
H -0.9430 -0.5061 1.4322
O 0.7078 -1.7415 1.2125
H -2.0837 1.4187 -1.5379
C 0.1043 -0.5482 1.7388

Structure: O=CN(CO)CCCO

24
C6H15N3
N -0.7697 3.0141 0.4975
N 1.3669 0.6876 -1.3286
C 0.9502 0.5019 0.0580
H -1.3082 -2.7185 -0.3149
H -1.0200 -1.9516 1.2363
C 0.7196 -2.0227 -0.0213
H -2.0734 1.8199 -0.3636
H -0.7159 2.7670 1.4832
C -0.5690 0.6072 0.2683
C 1.4546 -0.8340 0.5938
H -2.3725 -0.4642 -0.1996
H 0.8086 1.4301 -1.7361
H 1.0771 -2.9485 0.4308
H -0.7528 0.5691 1.3569
H 1.4214 1.2992 0.6394
H 1.1644 -0.1415 -1.8715
H 0.1435 3.3501 0.2257
H 2.5271 -0.9045 0.4112
N -1.0667 1.8609 -0.2857
H -1.1513 -0.5178 -1.4595
C -0.7883 -1.8910 0.1688
H 0.9464 -2.0990 -1.0884
H 1.3067 -0.8528 1.6769
C -1.2987 -0.5610 -0.3774

Structure: NN[C@H]1CCCC[C@H]1N

21
C8H9NO2S
C 2.1967 0.3910 -0.3505
O -0.0845 -1.4602 3.2947
C 2.2122 -0.3130 0.8454
C -0.1999 -0.0469 0.9949
S -1.5519 -0.7270 -2.8818
C -0.2108 0.6600 -0.2062
C 1.0034 -0.5171 1.4924
C -2.3213 0.0016 -1.4115
H -2.5181 -0.7834 -0.6832
H -0.4821 -1.2369 -2.2609
C 0.9976 0.8703 -0.8703
H 3.1220 0.5654 -0.8800
H -1.3291 1.9024 -1.5348
N 0.9967 -1.2592 2.7615
H -3.2823 0.3762 -1.7612
H 3.1230 -0.6960 1.2760
C -1.5146 1.1368 -0.7822
H -2.1167 1.5868 0.0104
O 2.0723 -1.6315 3.2047
H -1.1088 -0.2320 1.5484
H 0.9964 1.4130 -1.8057

Structure: O=[N+]([O-])c1cccc(CCS)c1